Reaction enthalpies from bond strengths, calculated (isolated molecules, 298.15 K, bond dissociation enthalpies in kcal/mol, ±0.6 kcal/mol):

Cc1ccc(COCOCC(N)=O)cc1 + chloromethane (CCl) -> COCc1ccc(C)cc1 + NC(=O)COCCl: ΔH 6.0 kcal/mol
  broken: O-C in Cc1ccc(COCOCC(N)=O)cc1 89.2, C-Cl in chloromethane (CCl) 83.6
  formed: O-C in COCc1ccc(C)cc1 83.7, C-Cl in NC(=O)COCCl 83.1